Electron affinities of radicals, computed (isolated molecules, 298.15 K, machine-learned potential, ±0.5 kcal/mol):

radical: anion; electron affinity (kcal/mol)
[NH]CC(=O)ON=CC1CCC1: [NH-]CC(=O)ON=CC1CCC1; 23.2
N[CH]C(=O)ON=CC1CCC1: N[CH-]C(=O)ON=CC1CCC1; 26.0
[NH]CCC(=O)ON=C[SiH3]: [NH-]CCC(=O)ON=C[SiH3]; 27.9
[NH]CCC(=O)ON=CCN: [NH-]CCC(=O)ON=CCN; 34.8
[NH]CC=NOC(=O)CCN: [NH-]CC=NOC(=O)CCN; 37.4
NC=NOC(=O)[CH]c1cccs1: NC=NOC(=O)[CH-]c1cccs1; 44.0
NC[CH]C(=O)ON=CCN: NCC=NOC(=O)[CH-]CN; 45.7
Nc1ccc([CH]C(=O)ON=CC2CO2)cc1: Nc1ccc([CH-]C(=O)ON=CC2CO2)cc1; 46.3
[NH]CC=NOC(=O)Cc1ccc([N+](=O)[O-])cc1: [NH-]CC=NOC(=O)Cc1ccc([N+](=O)[O-])cc1; 47.1
[NH]c1ccc(CC(=O)ON=CC2CO2)cc1: [NH-]c1ccc(CC(=O)ON=CC2CO2)cc1; 49.0
NC[CH]C(=O)ON=C[SiH3]: NC[CH-]C(=O)ON=C[SiH3]; 50.4
[NH]C=NOC(=O)CC(N)=O: [NH-]C=NOC(=O)CC(N)=O; 62.9
NC=NOC(=O)[CH]C(N)=O: NC=NOC(=O)[CH-]C(N)=O; 63.0
[NH]C=NOC(=O)Cc1cccs1: [NH-]C=NOC(=O)Cc1cccs1; 63.1
NCC=NOC(=O)[CH]c1ccc([N+](=O)[O-])cc1: NCC=NOC(=O)[CH-]c1ccc([N+](=O)[O-])cc1; 67.7
O=C([CH]C(F)F)ON=CC(F)F: O=C([CH-]C(F)F)ON=CC(F)F; 70.9
NC(=O)[CH]C(=O)ON=CB(O)O: NC(=O)[CH-]C(=O)ON=CB(O)O; 71.2
NC=NOC(=O)[CH]C(=O)O: NC=NOC(=O)[CH-]C(=O)O; 71.8
[NH]C=NOC(=O)CC(=O)O: [NH-]C=NOC(=O)CC(=O)O; 72.6
NC(=O)[CH]C(=O)ON=C[N+](=O)[O-]: NC(=O)[CH-]C(=O)ON=C[N+](=O)[O-]; 80.4
[NH]C(=O)CC(=O)ON=CN: [NH-]C(=O)CC(=O)ON=CN; 84.3
[NH]C(=O)CC(=O)ON=C[N+](=O)[O-]: [NH-]C(=O)CC(=O)ON=C[N+](=O)[O-]; 85.1
[NH]C(=O)CC(=O)ON=CB(O)O: [NH-]C(=O)CC(=O)ON=CB(O)O; 88.6
[NH]C(=O)C=NOC(=O)C[N+](=O)[O-]: [NH-]C(=O)C=NOC(=O)C[N+](=O)[O-]; 90.2
NC(=O)CC(=O)ON=CB([O])O: NC(=O)CC(=O)ON=CB([O-])O; 94.8
NC=NOC(=O)CC([O])=O: NC=NOC(=O)CC(=O)[O-]; 98.3